Reaction enthalpies from bond strengths (computed, isolated molecules, 298.15 K, bond dissociation enthalpies in kJ/mol, machine-learned potential, ±2 kJ/mol)

CCCC(=O)C=CCN + OO -> CCO + NCC=CC(=O)CO
Broken: C-C in CCCC(=O)C=CCN 347.8, O-O in OO 209.5
Formed: C-O in CCO 392.7, C-O in NCC=CC(=O)CO 378.3
ΔH = 557.3 - 771.0 = -213.7 kJ/mol

CCCC(=O)C=CCSC + F -> CCCC(=O)C=CCF + CS
Broken: C-S in CCCC(=O)C=CCSC 236.9, F-H in F 570.3
Formed: C-F in CCCC(=O)C=CCF 395.3, S-H in CS 360.3
ΔH = 807.2 - 755.6 = 51.6 kJ/mol

CCCC(=O)C=CC[N+](=O)[O-] + O -> CCCC(=O)O + C=CC[N+](=O)[O-]
Broken: C-C in CCCC(=O)C=CC[N+](=O)[O-] 401.9, O-H in O 496.4
Formed: C-O in CCCC(=O)O 457.7, C-H in C=CC[N+](=O)[O-] 467.7
ΔH = 898.3 - 925.4 = -27.1 kJ/mol

CCCC=CC(=O)CC(=O)OC + F -> COC(=O)CF + CCCC=CC=O
Broken: C-C in CCCC=CC(=O)CC(=O)OC 325.6, F-H in F 570.3
Formed: C-F in COC(=O)CF 436.1, C-H in CCCC=CC=O 377.7
ΔH = 895.9 - 813.8 = 82.1 kJ/mol

CCCC=CC(=O)CC(C)(C)C + S -> CC(C)(C)CC(=O)C=CS + CCC
Broken: C-C in CCCC=CC(=O)CC(C)(C)C 422.6, S-H in S 380.5
Formed: C-S in CC(C)(C)CC(=O)C=CS 375.6, C-H in CCC 424.1
ΔH = 803.1 - 799.7 = 3.4 kJ/mol

CCCC=CC(=O)CC(C)=O + O -> CC(=O)CC(=O)C=CCCO + C
Broken: C-C in CCCC=CC(=O)CC(C)=O 378.1, O-H in O 496.4
Formed: C-O in CC(=O)CC(=O)C=CCCO 402.2, C-H in C 438.0
ΔH = 874.5 - 840.2 = 34.3 kJ/mol